# Calculated heats of reaction (gas phase, 298.15 K, ±0.04 eV)

reaction	type	reaction enthalpy (eV)
CN=CC(CS)c1ccc([N+](=O)[O-])cc1 + water, O ⇌ O=CC(CS)c1ccc([N+](=O)[O-])cc1 + methylamine, CN	reverse of the imine formation with methylamine	0.275